## Tautomers, calculated (gas phase, 298.15 K, ±0.5 kcal/mol)

| tautomer A | tautomer B | ΔH (A to B) (kcal/mol) | ΔG (A to B) (kcal/mol) |
| --- | --- | --- | --- |
| C=C(O)CN(C)C(O)=CC=O | CC(=O)CN(C)C(=O)CC=O | -13.2 | -15.0 |
| C=C(O)CN(C)C(=O)C=CO | CC(=O)CN(C)C(=O)CC=O | -5.5 | -7.4 |
| CC(O)=CN(C)C(O)=CC=O | CC(=O)CN(C)C(=O)CC=O | -8.9 | -10.1 |
| C=C(O)CN(C)C(=O)CC=O | CC(=O)CN(C)C(=O)CC=O | -9.7 | -10.4 |
| CC(O)=CN(C)C(O)=CF | CC(=O)CN(C)C(=O)CF | -30.3 | -31.1 |
| C=C(O)CN(C)C(O)=CF | CC(=O)CN(C)C(=O)CF | -33.6 | -34.9 |
| C=C(O)CN(C)C(=O)CF | CC(=O)CN(C)C(=O)CF | -10.1 | -11.1 |
| CC(O)=CN(C)C(=O)CF | CC(=O)CN(C)C(=O)CF | -6.7 | -7.8 |
| C=C(O)CN(C)C(O)C=N | CC(=O)CN(C)C(=O)CN | -30.2 | -32.0 |
| CC(=O)CN(C)C(O)C=N | CC(=O)CN(C)C(=O)CN | -21.4 | -22.7 |
| C=C(O)CN(C)C(=O)CN | CC(=O)CN(C)C(=O)CN | -9.0 | -10.0 |
| CC(O)=CN(C)C(O)C=N | CC(=O)CN(C)C(=O)CN | -28.6 | -30.0 |
| C=C(O)CN(C)C(O)=CN(C)C | CC(=O)CN(C)C(=O)CN(C)C | -31.0 | -31.4 |
| CC(=O)CN(C)C(O)=CN(C)C | CC(=O)CN(C)C(=O)CN(C)C | -20.3 | -20.3 |
| C=C(O)CN(C)C(=O)CN(C)C | CC(=O)CN(C)C(=O)CN(C)C | -7.5 | -8.4 |
| CC(O)=CN(C)C(=O)CN(C)C | CC(=O)CN(C)C(=O)CN(C)C | -5.1 | -5.7 |
| C=C(O)OC=C(O)N(C)CC(C)=O | CC(=O)CN(C)C(=O)COC(C)=O | -48.7 | -49.3 |
| C=C(O)OCC(=O)N(C)CC(C)=O | CC(=O)CN(C)C(=O)COC(C)=O | -26.6 | -27.1 |
| C=C(O)CN(C)C(=O)COC(C)=O | CC(=O)CN(C)C(=O)COC(C)=O | -12.9 | -13.4 |
| CC(=O)OC=C(O)N(C)C=C(C)O | CC(=O)CN(C)C(=O)COC(C)=O | -30.2 | -31.1 |
| CC(=O)CN(C)C(O)=C[N+](=O)[O-] | CC(=O)CN(C)C(=O)C[N+](=O)[O-] | -6.3 | -7.1 |
| CC(O)=CN(C)C(=O)C=[N+]([O-])O | CC(=O)CN(C)C(=O)C[N+](=O)[O-] | -11.3 | -12.9 |
| CC(O)=CN(C)C(O)=C[N+](=O)[O-] | CC(=O)CN(C)C(=O)C[N+](=O)[O-] | -13.0 | -13.9 |
| CC(=O)CN(C)C(O)=C=[N+]([O-])O | CC(=O)CN(C)C(=O)C[N+](=O)[O-] | -54.5 | -55.0 |
| C=C(O)N(C)CC#N | CC(=O)N(C)CC#N | -22.7 | -23.3 |
| C=C(O)N(C)CC(F)F | CC(=O)N(C)CC(F)F | -24.4 | -25.1 |
| C=C(O)N(C)CCCl | CC(=O)N(C)CCCl | -24.8 | -25.4 |
| C=C(O)N(C)CCO | CC(=O)N(C)CCO | -24.6 | -25.6 |
| C=C(O)N(C)CCc1ccccc1 | CC(=O)N(C)CCc1ccccc1 | -24.7 | -25.3 |
| C=C(O)N(C)CCl | CC(=O)N(C)CCl | -21.9 | -22.7 |